**Deprotonation enthalpies (computed, isolated molecules, 298.15 K, from a machine-learned potential, ±0.03 eV)**

**COC(=O)C=CC(=O)OCC(=O)OC**

{"ion_formed": "COC(=O)C=CC(=O)O[CH-]C(=O)OC", "atom": "C", "deprotonation_enthalpy_ev": 15.521}

**COC(=O)C=CC(=O)OCS(C)(=O)=O**

{"ion_formed": "COC(=O)C=CC(=O)O[CH-]S(C)(=O)=O", "atom": "C", "deprotonation_enthalpy_ev": 15.497}
{"ion_formed": "[CH2-]S(=O)(=O)COC(=O)C=CC(=O)OC", "atom": "C", "deprotonation_enthalpy_ev": 15.509}